## Electron affinities of radicals (calculated, isolated molecules, 298.15 K, machine-learned potential, ±0.4 kcal/mol)

radical	anion	electron affinity (kcal/mol)
C=CCS[CH]C(N)=O	C=CCS[CH-]C(N)=O	43.9
C=CCSCC([NH])=O	C=CCSCC([NH-])=O	71.3
C=CCS[CH]C=O	C=CCS[CH-]C=O	46.1
C=CCSCC[O]	C=CCSCC[O-]	51.9
C=CCSC[S]	C=CCSC[S-]	55.3